**Enthalpies of isomers of C11H13NO6, calculated (isolated molecules, 298.15 K, ±0.3 kcal/mol)**

{"isomer": "CC(=O)O[C@@H](O)[C@H](O)Cc1ccc([N+](=O)[O-])cc1", "relative_enthalpy_kcal_per_mol": 0.4}
{"isomer": "CC(=O)O[C@@H](O)[C@@H](O)Cc1ccc([N+](=O)[O-])cc1", "relative_enthalpy_kcal_per_mol": 0.0}